# Bond dissociation enthalpies, computed (gas phase, 298.15 K, ±1.8 kJ/mol)

## C#CC(Cl)CC

{"bond": "C-H", "radicals_formed": "[C]#CC(Cl)CC + [H] (hydrogen atom)", "bond_dissociation_enthalpy_kj_per_mol": 559}
{"bond": "C-C", "radicals_formed": "[C]#C + CC[CH]Cl", "bond_dissociation_enthalpy_kj_per_mol": 501}
{"bond": "C-H", "radicals_formed": "C#CC(Cl)C[CH2] + [H] (hydrogen atom)", "bond_dissociation_enthalpy_kj_per_mol": 426}
{"bond": "C-H", "radicals_formed": "C#CC(Cl)[CH]C + [H] (hydrogen atom)", "bond_dissociation_enthalpy_kj_per_mol": 412}
{"bond": "C-C", "radicals_formed": "C#CC([CH2])Cl + [CH3] (methyl radical)", "bond_dissociation_enthalpy_kj_per_mol": 379}
{"bond": "C-H", "radicals_formed": "C#C[C](Cl)CC + [H] (hydrogen atom)", "bond_dissociation_enthalpy_kj_per_mol": 360}
{"bond": "C-C", "radicals_formed": "C#C[CH]Cl + [CH2]C (ethyl radical)", "bond_dissociation_enthalpy_kj_per_mol": 325}
{"bond": "C-Cl", "radicals_formed": "C#C[CH]CC + [Cl] (chlorine atom)", "bond_dissociation_enthalpy_kj_per_mol": 298}

## COCC1CCO1

{"bond": "C-H", "radicals_formed": "COCC1[CH]CO1 + [H] (hydrogen atom)", "bond_dissociation_enthalpy_kj_per_mol": 429}
{"bond": "C-H", "radicals_formed": "[CH2]OCC1CCO1 + [H] (hydrogen atom)", "bond_dissociation_enthalpy_kj_per_mol": 402}
{"bond": "C-H", "radicals_formed": "COCC1C[CH]O1 + [H] (hydrogen atom)", "bond_dissociation_enthalpy_kj_per_mol": 401}
{"bond": "C-H", "radicals_formed": "COC[C]1CCO1 + [H] (hydrogen atom)", "bond_dissociation_enthalpy_kj_per_mol": 394}
{"bond": "C-H", "radicals_formed": "CO[CH]C1CCO1 + [H] (hydrogen atom)", "bond_dissociation_enthalpy_kj_per_mol": 393}
{"bond": "C-O", "radicals_formed": "C[O] (methoxy radical) + [CH2]C1CCO1", "bond_dissociation_enthalpy_kj_per_mol": 357}
{"bond": "C-C", "radicals_formed": "[CH2]OC + [CH]1CCO1", "bond_dissociation_enthalpy_kj_per_mol": 354}
{"bond": "C-O", "radicals_formed": "[CH3] (methyl radical) + [O]CC1CCO1", "bond_dissociation_enthalpy_kj_per_mol": 350}

## Fc1cocc1Cl

{"bond": "C-F", "radicals_formed": "[F] (fluorine atom) + Clc1[c]coc1", "bond_dissociation_enthalpy_kj_per_mol": 531}
{"bond": "C-H", "radicals_formed": "Fc1[c]occ1Cl + [H] (hydrogen atom)", "bond_dissociation_enthalpy_kj_per_mol": 510}
{"bond": "C-H", "radicals_formed": "Fc1co[c]c1Cl + [H] (hydrogen atom)", "bond_dissociation_enthalpy_kj_per_mol": 508}
{"bond": "C-Cl", "radicals_formed": "Fc1[c]coc1 + [Cl] (chlorine atom)", "bond_dissociation_enthalpy_kj_per_mol": 420}

## Fc1nc[nH]n1

{"bond": "C-F", "radicals_formed": "[F] (fluorine atom) + [c]1nc[nH]n1", "bond_dissociation_enthalpy_kj_per_mol": 552}
{"bond": "C-H", "radicals_formed": "Fc1n[c][nH]n1 + [H] (hydrogen atom)", "bond_dissociation_enthalpy_kj_per_mol": 498}
{"bond": "N-H", "radicals_formed": "FC1=N[N]C=N1 + [H] (hydrogen atom)", "bond_dissociation_enthalpy_kj_per_mol": 443}

## O=C(O)C=CCF

{"bond": "C-H", "radicals_formed": "O=C(O)[C]=CCF + [H] (hydrogen atom)", "bond_dissociation_enthalpy_kj_per_mol": 476}
{"bond": "C-H", "radicals_formed": "O=C(O)C=[C]CF + [H] (hydrogen atom)", "bond_dissociation_enthalpy_kj_per_mol": 466}
{"bond": "O-H", "radicals_formed": "[O]C(=O)C=CCF + [H] (hydrogen atom)", "bond_dissociation_enthalpy_kj_per_mol": 460}
{"bond": "C-O", "radicals_formed": "O=[C]C=CCF + [OH] (hydroxyl radical)", "bond_dissociation_enthalpy_kj_per_mol": 457}
{"bond": "C-C", "radicals_formed": "O=[C]O + [CH]=CCF", "bond_dissociation_enthalpy_kj_per_mol": 442}
{"bond": "C-C", "radicals_formed": "[CH]=CC(=O)O + [CH2]F", "bond_dissociation_enthalpy_kj_per_mol": 435}
{"bond": "C-F", "radicals_formed": "[CH2]C=CC(=O)O + [F] (fluorine atom)", "bond_dissociation_enthalpy_kj_per_mol": 398}
{"bond": "C-H", "radicals_formed": "O=C(O)C=C[CH]F + [H] (hydrogen atom)", "bond_dissociation_enthalpy_kj_per_mol": 343}

## CS(=O)(=O)C=CCO

{"bond": "C-H", "radicals_formed": "CS(=O)(=O)[C]=CCO + [H] (hydrogen atom)", "bond_dissociation_enthalpy_kj_per_mol": 461}
{"bond": "O-H", "radicals_formed": "CS(=O)(=O)C=CC[O] + [H] (hydrogen atom)", "bond_dissociation_enthalpy_kj_per_mol": 444}
{"bond": "C-H", "radicals_formed": "CS(=O)(=O)C=[C]CO + [H] (hydrogen atom)", "bond_dissociation_enthalpy_kj_per_mol": 443}
{"bond": "C-H", "radicals_formed": "[CH2]S(=O)(=O)C=CCO + [H] (hydrogen atom)", "bond_dissociation_enthalpy_kj_per_mol": 436}
{"bond": "C-C", "radicals_formed": "[CH]=CS(C)(=O)=O + [CH2]O", "bond_dissociation_enthalpy_kj_per_mol": 414}
{"bond": "C-S", "radicals_formed": "C[S](=O)=O + [CH]=CCO", "bond_dissociation_enthalpy_kj_per_mol": 343}
{"bond": "C-O", "radicals_formed": "[CH2]C=CS(C)(=O)=O + [OH] (hydroxyl radical)", "bond_dissociation_enthalpy_kj_per_mol": 334}
{"bond": "C-H", "radicals_formed": "CS(=O)(=O)C=C[CH]O + [H] (hydrogen atom)", "bond_dissociation_enthalpy_kj_per_mol": 313}
{"bond": "C-S", "radicals_formed": "[CH3] (methyl radical) + O=[S](=O)C=CCO", "bond_dissociation_enthalpy_kj_per_mol": 302}

## C#CCC(=O)Cl

{"bond": "C-H", "radicals_formed": "[C]#CCC(=O)Cl + [H] (hydrogen atom)", "bond_dissociation_enthalpy_kj_per_mol": 561}
{"bond": "C-C", "radicals_formed": "[C]#C + [CH2]C(=O)Cl", "bond_dissociation_enthalpy_kj_per_mol": 492}
{"bond": "C-H", "radicals_formed": "C#C[CH]C(=O)Cl + [H] (hydrogen atom)", "bond_dissociation_enthalpy_kj_per_mol": 357}
{"bond": "C-Cl", "radicals_formed": "C#CC[C]=O + [Cl] (chlorine atom)", "bond_dissociation_enthalpy_kj_per_mol": 350}
{"bond": "C-C", "radicals_formed": "C#C[CH2] + O=[C]Cl", "bond_dissociation_enthalpy_kj_per_mol": 304}

## COC(C)=S

{"bond": "C-H", "radicals_formed": "[CH2]OC(C)=S + [H] (hydrogen atom)", "bond_dissociation_enthalpy_kj_per_mol": 416}
{"bond": "C-O", "radicals_formed": "C[O] (methoxy radical) + C[C]=S", "bond_dissociation_enthalpy_kj_per_mol": 400}
{"bond": "C-H", "radicals_formed": "[CH2]C(=S)OC + [H] (hydrogen atom)", "bond_dissociation_enthalpy_kj_per_mol": 383}
{"bond": "C-C", "radicals_formed": "CO[C]=S + [CH3] (methyl radical)", "bond_dissociation_enthalpy_kj_per_mol": 379}
{"bond": "C-O", "radicals_formed": "[CH3] (methyl radical) + CC([O])=S", "bond_dissociation_enthalpy_kj_per_mol": 263}